Enthalpies of homolysis, computed (isolated molecules, 298.15 K, some bonds left out, ±2 kJ/mol):

COC(=O)COc1cccc(NC(C)=O)c1

bond,radicals formed,enthalpy of homolysis (kJ/mol)
C-O,[CH2]C(=O)OC + CC(=O)Nc1cccc([O])c1,255
C-N,COC(=O)COc1cccc([NH])c1 + C[C]=O (acetyl radical),350
C-C,COC(=O)COc1cccc(N[C]=O)c1 + [CH3] (methyl radical),369
C-C,CO[C]=O + [CH2]Oc1cccc(NC(C)=O)c1,373
C-O,[CH3] (methyl radical) + CC(=O)Nc1cccc(OCC([O])=O)c1,374
C-H,COC(=O)[CH]Oc1cccc(NC(C)=O)c1 + [H] (hydrogen atom),380
N-H,COC(=O)COc1cccc([N]C(C)=O)c1 + [H] (hydrogen atom),400
C-H,[CH2]C(=O)Nc1cccc(OCC(=O)OC)c1 + [H] (hydrogen atom),415
C-O,C[O] (methoxy radical) + CC(=O)Nc1cccc(OC[C]=O)c1,419
C-O,COC(=O)C[O] + CC(=O)Nc1c[c]ccc1,434
C-N,COC(=O)COc1c[c]ccc1 + CC([NH])=O,464
C-H,COC(=O)COc1[c]c(NC(C)=O)ccc1 + [H] (hydrogen atom),467
C-H,COC(=O)COc1c[c]cc(NC(C)=O)c1 + [H] (hydrogen atom),472
C-H,COC(=O)COc1cc[c]c(NC(C)=O)c1 + [H] (hydrogen atom),477
C-H,COC(=O)COc1[c]ccc(NC(C)=O)c1 + [H] (hydrogen atom),483

O=Cc1coc(Cc2ccccc2)n1

bond,radicals formed,enthalpy of homolysis (kJ/mol)
C-H,O=Cc1coc([CH]c2ccccc2)n1 + [H] (hydrogen atom),340
C-C,[CH2]c1nc(C=O)co1 + [c]1ccccc1 (phenyl radical),381
C-H,O=[C]c1coc(Cc2ccccc2)n1 + [H] (hydrogen atom),384
C-C,O=Cc1co[c]n1 + [CH2]c1ccccc1 (benzyl radical),423
C-C,[CH]=O (formyl radical) + [c]1coc(Cc2ccccc2)n1,438
C-H,O=Cc1coc(Cc2c[c]ccc2)n1 + [H] (hydrogen atom),472
C-H,O=Cc1coc(Cc2cc[c]cc2)n1 + [H] (hydrogen atom),473
C-H,O=Cc1coc(Cc2[c]cccc2)n1 + [H] (hydrogen atom),474
C-H,O=Cc1[c]oc(Cc2ccccc2)n1 + [H] (hydrogen atom),511

C1CC2CCSC2CO1

bond,radicals formed,enthalpy of homolysis (kJ/mol)
C-H,[CH]1CC2CCOCC2S1 + [H] (hydrogen atom),381
C-H,C1CC2CCS[C]2CO1 + [H] (hydrogen atom),383
C-H,[CH]1OCCC2CCSC12 + [H] (hydrogen atom),396
C-H,[CH]1CC2CCSC2CO1 + [H] (hydrogen atom),402
C-H,C1C[C]2CCSC2CO1 + [H] (hydrogen atom),403
C-H,[CH]1CSC2COCCC12 + [H] (hydrogen atom),409
C-H,[CH]1COCC2SCCC12 + [H] (hydrogen atom),416

CC(O)=CCC#N

bond,radicals formed,enthalpy of homolysis (kJ/mol)
C-H,CC(O)=C[CH]C#N + [H] (hydrogen atom),321
O-H,CC([O])=CCC#N + [H] (hydrogen atom),347
C-H,[CH2]C(O)=CCC#N + [H] (hydrogen atom),373
C-C,[CH]=C(C)O + [CH2]C#N,398
C-C,[CH3] (methyl radical) + N#CCC=[C]O,432
C-C,[CH2]C=C(C)O + [C]#N,435
C-O,C[C]=CCC#N + [OH] (hydroxyl radical),458
C-H,CC(O)=[C]CC#N + [H] (hydrogen atom),472

CSc1cscc1Br

bond,radicals formed,enthalpy of homolysis (kJ/mol)
C-S,[CH3] (methyl radical) + [S]c1cscc1Br,278
C-Br,CSc1[c]csc1 + [Br] (bromine atom),352
C-S,C[S] + Brc1[c]csc1,377
C-H,[CH2]Sc1cscc1Br + [H] (hydrogen atom),399
C-H,CSc1[c]scc1Br + [H] (hydrogen atom),492
C-H,CSc1cs[c]c1Br + [H] (hydrogen atom),496

COCNS(=O)(=O)CNC(C)=O

bond,radicals formed,enthalpy of homolysis (kJ/mol)
C-S,COCN[S](=O)=O + [CH2]NC(C)=O,290
N-S,COC[NH] + CC(=O)NC[S](=O)=O,317
C-O,[CH3] (methyl radical) + CC(=O)NCS(=O)(=O)NC[O],352
C-O,C[O] (methoxy radical) + [CH2]NS(=O)(=O)CNC(C)=O,355
C-N,[CH2]OC + CC(=O)NCS([NH])(=O)=O,380
C-C,COCNS(=O)(=O)CN[C]=O + [CH3] (methyl radical),381
C-H,COCNS(=O)(=O)[CH]NC(C)=O + [H] (hydrogen atom),393
C-H,CO[CH]NS(=O)(=O)CNC(C)=O + [H] (hydrogen atom),401
C-H,[CH2]OCNS(=O)(=O)CNC(C)=O + [H] (hydrogen atom),406
C-N,COCNS(=O)(=O)C[NH] + C[C]=O (acetyl radical),412
C-N,[CH2]S(=O)(=O)NCOC + CC([NH])=O,413
C-H,[CH2]C(=O)NCS(=O)(=O)NCOC + [H] (hydrogen atom),413
N-H,COC[N]S(=O)(=O)CNC(C)=O + [H] (hydrogen atom),437
N-H,COCNS(=O)(=O)C[N]C(C)=O + [H] (hydrogen atom),456

CN(C)C1CC(C=O)CCC1=O

bond,radicals formed,enthalpy of homolysis (kJ/mol)
C-N,C[N]C + O=CC1C[CH]C(=O)CC1,296
C-N,[CH3] (methyl radical) + C[N]C1CC(C=O)CCC1=O,324
C-H,CN(C)[C]1CC(C=O)CCC1=O + [H] (hydrogen atom),333
C-C,CN(C)C1C[CH]CCC1=O + [CH]=O (formyl radical),348
C-H,CN(C)C1C[C](C=O)CCC1=O + [H] (hydrogen atom),361
C-H,CN(C)C1CC([C]=O)CCC1=O + [H] (hydrogen atom),374
C-H,CN(C)C1CC(C=O)C[CH]C1=O + [H] (hydrogen atom),388
C-H,[CH2]N(C)C1CC(C=O)CCC1=O + [H] (hydrogen atom),393
C-H,CN(C)C1[CH]C(C=O)CCC1=O + [H] (hydrogen atom),413
C-H,CN(C)C1CC(C=O)[CH]CC1=O + [H] (hydrogen atom),414

O=C(O)c1nccs1

bond,radicals formed,enthalpy of homolysis (kJ/mol)
C-C,O=[C]O + [c]1nccs1,437
C-O,O=[C]c1nccs1 + [OH] (hydroxyl radical),462
O-H,[O]C(=O)c1nccs1 + [H] (hydrogen atom),472
C-H,O=C(O)c1n[c]cs1 + [H] (hydrogen atom),483
C-H,O=C(O)c1nc[c]s1 + [H] (hydrogen atom),498